Vibrations (calculated, gas phase, harmonic):

**C[C@@H]1CCC[C@H]1/C(NO)=C(/S)c1cccc2c(F)cnnc12, C16H18FN3OS**

Vibrational wavenumbers, cm⁻¹: 32, 40, 44, 58, 79, 116, 123, 142, 166, 176, 197, 204, 229, 242, 261, 266, 283, 288, 307, 328, 337, 344, 367, 416, 452, 476, 478, 535, 538, 558, 562, 592, 612, 625, 643, 685, 709, 768, 783, 784, 820, 835, 846, 863, 886, 908, 912, 919, 925, 934, 938, 982, 988, 1000, 1001, 1024, 1057, 1063, 1074, 1083, 1117, 1129, 1162, 1171, 1180, 1189, 1225, 1228, 1251, 1278, 1294, 1302, 1316, 1318, 1329, 1337, 1346, 1353, 1382, 1393, 1395, 1407, 1414, 1436, 1454, 1474, 1492, 1498, 1501, 1510, 1519, 1542, 1592, 1630, 1654, 1660, 2661, 3014, 3017, 3048, 3054, 3070, 3082, 3090, 3099, 3101, 3108, 3115, 3182, 3198, 3218, 3221, 3470, 3817
Zero-point energy: 8.676 eV
Entropy at 298.15 K (vibrations below 60 cm^-1 counted as 60): 607.6 J/(mol K)
Rotational constants (GHz): 0.426, 0.180, 0.162

**COc1ccc(C[C@@H]([SiH3])Cl)cc1, C9H13ClOSi**

Vibrational wavenumbers, cm⁻¹: 31, 39, 60, 95, 131, 173, 196, 226, 249, 261, 281, 353, 383, 424, 453, 522, 545, 566, 644, 646, 710, 733, 743, 800, 825, 840, 863, 931, 945, 953, 962, 967, 977, 1031, 1065, 1082, 1120, 1148, 1183, 1191, 1196, 1214, 1235, 1288, 1309, 1334, 1338, 1362, 1455, 1480, 1498, 1507, 1518, 1556, 1629, 1666, 2254, 2260, 2275, 3022, 3042, 3075, 3091, 3096, 3159, 3169, 3171, 3206, 3222
Zero-point energy: 5.330 eV
Entropy at 298.15 K (vibrations below 60 cm^-1 counted as 60): 478.3 J/(mol K)
Rotational constants (GHz): 1.878, 0.294, 0.277